**Conformers, calculated (gas phase, atoms numbered as in the SMILES, hydrogens last, machine-learned potential, ±0.4 kJ/mol)**

CO/C(CC(F)(F)F)=N/CCC#N:

conformer: shape, relative energy (kJ/mol)
- 1: C1-O2-C3-C4 -179°; O2-C3-C4-C5 90°; C3-C4-C5-F6 -58°; C3-N9-C10-C11 -107°; N9-C10-C11-C12 67°, 0.00
- 2: C1-O2-C3-C4 -178°; O2-C3-C4-C5 92°; C3-C4-C5-F6 -180°; C3-N9-C10-C11 122°; N9-C10-C11-C12 177°, 4.67
- 3: C1-O2-C3-C4 178°; O2-C3-C4-C5 -94°; C3-C4-C5-F6 -63°; C3-N9-C10-C11 146°; N9-C10-C11-C12 180°, 5.92

CO/C(CC(F)(F)F)=N/CCO:

- 1: C1-O2-C3-C4 -178°; O2-C3-C4-C5 94°; C3-C4-C5-F6 -59°; C3-N9-C10-C11 -147°; N9-C10-C11-O12 -56°; hydrogen bond O12-H···N9 2.26 Å, 0.00
- 2: C1-O2-C3-C4 -178°; O2-C3-C4-C5 84°; C3-C4-C5-F6 178°; C3-N9-C10-C11 174°; N9-C10-C11-O12 57°; hydrogen bond O12-H···N9 2.29 Å, 0.09
- 3: C1-O2-C3-C4 -178°; O2-C3-C4-C5 89°; C3-C4-C5-F6 -59°; C3-N9-C10-C11 132°; N9-C10-C11-O12 57°; hydrogen bond O12-H···N9 2.29 Å, 0.32
- 4: C1-O2-C3-C4 179°; O2-C3-C4-C5 -88°; C3-C4-C5-F6 59°; C3-N9-C10-C11 100°; N9-C10-C11-O12 -70°, 8.04

CO/C(CC(F)(F)F)=N\CCO:

- 1: C1-O2-C3-C4 16°; O2-C3-C4-C5 86°; C3-C4-C5-F6 -178°; C3-N9-C10-C11 171°; N9-C10-C11-O12 57°; hydrogen bond O12-H···N9 2.29 Å, 0.00
- 2: C1-O2-C3-C4 15°; O2-C3-C4-C5 86°; C3-C4-C5-F6 -177°; C3-N9-C10-C11 -177°; N9-C10-C11-O12 -57°, 0.17
- 3: C1-O2-C3-C4 16°; O2-C3-C4-C5 86°; C3-C4-C5-F6 -58°; C3-N9-C10-C11 -177°; N9-C10-C11-O12 -179°, 10.67

CO/C(CC(F)(F)F)=N/CNC(C)=O:

- 1: C1-O2-C3-C4 -179°; O2-C3-C4-C5 93°; C3-C4-C5-F6 63°; C3-N9-C10-N11 -114°; N9-C10-N11-C12 83°, 0.00
- 2: C1-O2-C3-C4 -179°; O2-C3-C4-C5 93°; C3-C4-C5-F6 -57°; C3-N9-C10-N11 -114°; N9-C10-N11-C12 79°, 0.45
- 3: C1-O2-C3-C4 178°; O2-C3-C4-C5 -85°; C3-C4-C5-F6 -179°; C3-N9-C10-N11 171°; N9-C10-N11-C12 -161°, 14.15
- 4: C1-O2-C3-C4 -178°; O2-C3-C4-C5 85°; C3-C4-C5-F6 60°; C3-N9-C10-N11 -174°; N9-C10-N11-C12 178°, 14.25